Proton affinities (computed, gas phase, 298.15 K, ±0.017 eV)

**CC(Cc1ccccc1)OO**

ion formed: atom, proton affinity (eV)
CC(Cc1ccccc1)[OH+]O: O, 8.336
CC(Cc1ccccc1)O[OH2+]: O, 8.190

**CC(F)OO**

CC(F)[OH+]O: O, 7.240
CC(F)O[OH2+]: O, 7.061

**CC(N)OO**

CC([NH3+])OO: N, 9.280